Calculated electron affinities of radicals (isolated molecules, 298.15 K, machine-learned potential, ±1.9 kJ/mol)

radical                anion                   electron affinity (kJ/mol)
C[N+](C)([O-])CCC[NH]  C[N+](C)([O-])CCC[NH-]  110